Computed reaction thermochemistry (gas phase, 298.15 K, ±0.5 kcal/mol)

reaction	type	heat of reaction (kcal/mol)
C#CCCN[N+](=O)[O-] + [H][H] = C=CCCN[N+](=O)[O-]	hydrogenation of the C#C bond to C=C	-40.5
C#CCCO + C = C#C + CCCO	exchange of groups with methane	8.1
C#CCCOC + C = C#CC + CCOC	exchange of groups with methane	1.8
C#CCCOP(=O)(OC)OC + C = C#CCC + COP(=O)(OC)OC	exchange of groups with methane	5.5